Relaxed molecules, calculated positions (Å). Atoms in no particular order

C1: at (-0.165, 0.275, -0.338)
F2: at (2.172, 0.513, -0.599)
C3: at (-1.236, -0.729, 0.046)
H4: at (-1.124, -1.021, 1.090)
H5: at (-0.165, 1.234, 1.456)
H6: at (-1.183, -1.623, -0.570)
H7: at (-2.212, -0.267, -0.078)
F8: at (1.498, -0.781, 0.985)
H9: at (0.435, 2.142, 0.240)
N10: at (-0.278, 1.467, 0.478)
F11: at (1.330, -1.413, -1.071)
C12: at (1.214, -0.359, -0.255)
H13: at (-0.287, 0.562, -1.384)

SMILES: C[C@@H](N)C(F)(F)F


C1: at (-1.066, 0.433, -0.109)
C2: at (0.793, 1.948, -0.815)
H3: at (2.205, 3.383, -1.461)
F4: at (-0.139, -3.299, 2.470)
F5: at (1.363, -2.785, 1.013)
H6: at (-1.842, -1.970, 0.884)
C7: at (-0.776, -1.831, 0.767)
H8: at (-2.137, 0.316, -0.001)
H9: at (0.430, 3.890, -1.557)
C10: at (-0.251, -0.696, 0.289)
F11: at (-0.263, -4.093, 0.476)
C12: at (1.166, 3.138, -1.305)
H13: at (0.823, -0.623, 0.199)
C14: at (-0.597, 1.600, -0.597)
C15: at (0.055, -2.995, 1.177)
H16: at (1.555, 1.218, -0.573)
H17: at (-1.319, 2.367, -0.857)

SMILES: C=C/C=C\C=C\C(F)(F)F


H1: at (-1.739, 2.335, -1.098)
H2: at (-0.010, -0.834, 1.890)
C3: at (-1.005, -0.696, 2.299)
C4: at (3.664, -1.282, -0.676)
C5: at (3.462, 0.916, -0.386)
C6: at (-2.431, 1.527, -0.890)
C7: at (-3.721, 1.631, -1.194)
H8: at (-4.112, 2.518, -1.671)
H9: at (0.167, 0.693, -0.568)
S10: at (-1.764, 0.728, 1.576)
C11: at (1.148, -1.757, -0.776)
C12: at (4.388, -0.064, -0.495)
C13: at (-1.847, 0.331, -0.207)
N14: at (-0.549, -0.006, -0.707)
C15: at (-0.126, -1.317, -0.757)
H16: at (3.517, 1.979, -0.238)
H17: at (-0.930, -2.038, -0.831)
H18: at (-0.959, -0.477, 3.363)
O19: at (2.204, 0.396, -0.490)
H20: at (5.455, 0.065, -0.451)
O21: at (-0.851, 1.829, 1.707)
H22: at (-1.633, -1.565, 2.123)
H23: at (-4.419, 0.837, -0.965)
O24: at (-3.102, 0.831, 2.085)
H25: at (1.307, -2.818, -0.894)
H26: at (-2.514, -0.528, -0.288)
C27: at (2.340, -0.957, -0.665)
H28: at (4.065, -2.273, -0.799)

SMILES: C=C[C@@H](N/C=C\c1ccco1)S(C)(=O)=O


C1: at (0.273, 0.319, -0.291)
H2: at (1.197, 0.894, -0.184)
N3: at (0.717, -1.928, 0.128)
N4: at (-0.547, 1.138, -2.426)
O5: at (-1.501, 1.883, -0.505)
C6: at (0.320, -1.415, 1.357)
N7: at (0.205, 0.899, 2.124)
O8: at (0.392, -1.992, 2.409)
H9: at (0.060, 0.485, 3.036)
C10: at (-0.698, 1.179, -1.088)
H11: at (-1.328, -0.141, 1.052)
O12: at (0.931, -1.255, -2.058)
H13: at (1.041, -2.874, 0.004)
H14: at (0.037, 0.431, -2.843)
C15: at (-0.237, -0.026, 1.104)
H16: at (-0.354, 1.741, 2.070)
H17: at (-1.180, 1.678, -2.986)
C18: at (0.671, -1.015, -0.902)

SMILES: NC(=O)[C@@H]1C(=O)NC(=O)[C@H]1N